A distorted molecule: computed positions (Å) and forces (eV/Å, ±0.009); atoms in the order of the SMILES, hydrogens last

COCC(=O)[C@H](O)F

Energy above the relaxed shape: 2.160 eV

{"atoms": ["C", "O", "C", "C", "O", "C", "O", "F", "H", "H", "H", "H", "H", "H", "H"],
 "positions": [[0.195, 2.352, 0.494], [0.481, 1.19, -0.074], [-0.666, 0.411, -0.382], [-0.322, -1.011, -0.654], [-0.893, -1.651, -1.494], [0.834, -1.645, 0.285], [1.112, -2.945, -0.181], [0.086, -1.757, 1.548], [1.061, 2.878, 0.773], [-0.603, 2.333, 1.184], [-0.291, 2.984, -0.377], [-1.059, 0.809, -1.221], [-1.4, 0.411, 0.434], [1.528, -1.093, 0.275], [0.405, -3.297, -0.825]],
 "forces": [[-2.54, 3.685, -3.123], [1.132, -4.325, -0.211], [1.32, -0.196, 2.418], [1.508, -0.426, 0.863], [0.098, -0.412, 0.095], [-13.35, -9.62, -1.756], [-0.668, 0.867, -0.422], [1.74, 0.611, -1.571], [1.019, 0.373, 0.756], [-0.472, -0.253, 1.531], [0.741, -0.264, 1.47], [-1.821, 1.218, -2.806], [0.115, 0.137, 0.012], [10.032, 7.192, 1.156], [1.148, 1.412, 1.589]]}